Computed conformers (gas phase, atoms numbered as in the SMILES, hydrogens last, from a machine-learned potential, ±0.1 kcal/mol)

C[C@](CS(=O)(=O)c1cncs1)([C@@H](Cl)Br)n1ccnc1:

conformer: shape | ΔE (kcal/mol)
1: C1-C2-C3-S4 57°; C2-C3-S4-O5 -46°; C3-S4-C7-C8 83°; C1-C2-C12-Cl13 169°; C1-C2-N15-C16 -171° | 0.00
2: C1-C2-C3-S4 51°; C2-C3-S4-O5 -51°; C3-S4-C7-C8 90°; C1-C2-C12-Cl13 55°; C1-C2-N15-C16 -159° | 0.12
3: C1-C2-C3-S4 66°; C2-C3-S4-O5 -169°; C3-S4-C7-C8 -111°; C1-C2-C12-Cl13 165°; C1-C2-N15-C16 176° | 0.36
4: C1-C2-C3-S4 53°; C2-C3-S4-O5 -50°; C3-S4-C7-C8 -97°; C1-C2-C12-Cl13 55°; C1-C2-N15-C16 19° | 0.54
5: C1-C2-C3-S4 -51°; C2-C3-S4-O5 84°; C3-S4-C7-C8 -98°; C1-C2-C12-Cl13 168°; C1-C2-N15-C16 -172° | 0.70

OB(O)[C@H]1CCCCC[C@]2(O)N[C@H]12:

1: H14-O1-B2-O3 -1°; O1-B2-O3-H15 -179°; O1-B2-C4-C5 9°; C9-C10-O11-H27 -49°; hydrogen bond O3-H···N12 2.09 Å | 0.00
2: H14-O1-B2-O3 180°; O1-B2-O3-H15 -178°; O1-B2-C4-C5 8°; C9-C10-O11-H27 -50°; hydrogen bond O3-H···N12 2.11 Å | 2.24
3: H14-O1-B2-O3 -1°; O1-B2-O3-H15 179°; O1-B2-C4-C5 3°; C9-C10-O11-H27 -43° | 5.11
4: H14-O1-B2-O3 -178°; O1-B2-O3-H15 0°; O1-B2-C4-C5 -14°; C9-C10-O11-H27 -51° | 6.07

OB(O)[C@H]1CCCCC[C@@]2(O)N[C@@H]12:

1: H14-O1-B2-O3 177°; O1-B2-O3-H15 -179°; O1-B2-C4-C5 -86°; C9-C10-O11-H27 -62°; hydrogen bond O1-H···N12 1.96 Å | 0.00
2: H14-O1-B2-O3 -179°; O1-B2-O3-H15 177°; O1-B2-C4-C5 77°; C9-C10-O11-H27 44°; hydrogen bond O3-H···N12 1.87 Å | 0.73
3: H14-O1-B2-O3 0°; O1-B2-O3-H15 -178°; O1-B2-C4-C5 59°; C9-C10-O11-H27 -75°; hydrogen bond O3-H···N12 2.14 Å | 1.43
4: H14-O1-B2-O3 -1°; O1-B2-O3-H15 2°; O1-B2-C4-C5 -173°; C9-C10-O11-H27 -61° | 4.29
5: H14-O1-B2-O3 179°; O1-B2-O3-H15 0°; O1-B2-C4-C5 -13°; C9-C10-O11-H27 -63° | 7.20

N=C(CC(=O)O)OCc1cccs1:

1: N1-C2-C3-C4 2°; C2-C3-C4-O5 -7°; C3-C4-O6-H17 179°; N1-C2-O7-C8 1°; C2-O7-C8-C9 178°; hydrogen bond N1-H···O5 2.06 Å | 0.00
2: N1-C2-C3-C4 -107°; C2-C3-C4-O5 16°; C3-C4-O6-H17 -178°; N1-C2-O7-C8 4°; C2-O7-C8-C9 178° | 1.37
3: N1-C2-C3-C4 -128°; C2-C3-C4-O5 -131°; C3-C4-O6-H17 -180°; N1-C2-O7-C8 4°; C2-O7-C8-C9 175° | 1.52
4: N1-C2-C3-C4 -123°; C2-C3-C4-O5 -131°; C3-C4-O6-H17 180°; N1-C2-O7-C8 2°; C2-O7-C8-C9 -179° | 1.64